Effects of one substituent, calculated (gas phase, 298.15 K, from a machine-learned potential, ±2 kJ/mol)

Bond dissociation enthalpy

{"substituent": "acetoxy", "molecule": "CC(=O)Oc1cccc(C(=O)CN(C)C)c1", "product": "CC(=O)Oc1c[c]cc(C(=O)CN(C)C)c1 + [H]", "bond_dissociation_enthalpy_kj_per_mol": 471.3}
{"substituent": "methoxy", "molecule": "COc1cccc(C(=O)CN(C)C)c1", "product": "COc1c[c]cc(C(=O)CN(C)C)c1 + [H]", "bond_dissociation_enthalpy_kj_per_mol": 471.6}
{"substituent": "acetyl", "molecule": "CC(=O)c1cccc(C(=O)CN(C)C)c1", "product": "CC(=O)c1c[c]cc(C(=O)CN(C)C)c1 + [H]", "bond_dissociation_enthalpy_kj_per_mol": 471.7}
{"substituent": "methoxycarbonyl", "molecule": "COC(=O)c1cccc(C(=O)CN(C)C)c1", "product": "COC(=O)c1c[c]cc(C(=O)CN(C)C)c1 + [H]", "bond_dissociation_enthalpy_kj_per_mol": 472.5}
{"substituent": "methylsulfonyl", "molecule": "CN(C)CC(=O)c1cccc(S(C)(=O)=O)c1", "product": "CN(C)CC(=O)c1c[c]cc(S(C)(=O)=O)c1 + [H]", "bond_dissociation_enthalpy_kj_per_mol": 473.5}

{"substituent": "fluoro", "molecule": "NC(CF)C(=O)O", "product": "N[CH]CF + O=[C]O", "bond_dissociation_enthalpy_kj_per_mol": 348.5}
{"substituent": "tert-butyl", "molecule": "CC(C)(C)CC(N)C(=O)O", "product": "CC(C)(C)C[CH]N + O=[C]O", "bond_dissociation_enthalpy_kj_per_mol": 350.6}
{"substituent": "cyano", "molecule": "N#CCC(N)C(=O)O", "product": "N#CC[CH]N + O=[C]O", "bond_dissociation_enthalpy_kj_per_mol": 352.1}
{"substituent": "H", "molecule": "CC(N)C(=O)O", "product": "C[CH]N + O=[C]O", "bond_dissociation_enthalpy_kj_per_mol": 357.8}
{"substituent": "4-chlorophenyl", "molecule": "NC(Cc1ccc(Cl)cc1)C(=O)O", "product": "N[CH]Cc1ccc(Cl)cc1 + O=[C]O", "bond_dissociation_enthalpy_kj_per_mol": 359.5}

Proton affinity

{"substituent": "difluoromethyl", "molecule": "CN(Cc1ccco1)C(=O)CC(F)F", "product": "CN(Cc1ccco1)C(=[OH+])CC(F)F", "proton_affinity_kj_per_mol": 904.1}
{"substituent": "mercapto", "molecule": "CN(Cc1ccco1)C(=O)CS", "product": "CN(Cc1ccco1)C(=[OH+])CS", "proton_affinity_kj_per_mol": 923.8}
{"substituent": "H", "molecule": "CC(=O)N(C)Cc1ccco1", "product": "CC(=[OH+])N(C)Cc1ccco1", "proton_affinity_kj_per_mol": 924.6}
{"substituent": "ethyl", "molecule": "CCCC(=O)N(C)Cc1ccco1", "product": "CCCC(=[OH+])N(C)Cc1ccco1", "proton_affinity_kj_per_mol": 933.7}
{"substituent": "oxiranyl", "molecule": "CN(Cc1ccco1)C(=O)CC1CO1", "product": "CN(Cc1ccco1)C(=[OH+])CC1CO1", "proton_affinity_kj_per_mol": 944.1}